Calculated conformers of CN(c1ccccc1)[C@H](CC[C@H]1CCS1)OCc1cnccn1 (isolated molecules, atoms numbered as in the SMILES, hydrogens last, ±0.004 eV):

| conformer | shape | energy above the lowest (eV) |
| --- | --- | --- |
| 1 | C1-N2-C3-C4 10°; C1-N2-C9-C10 -113°; N2-C9-C10-C11 55°; C9-C10-C11-C12 -169°; C10-C11-C12-C13 70° | 0.000 |
| 2 | C1-N2-C3-C4 8°; C1-N2-C9-C10 -107°; N2-C9-C10-C11 54°; C9-C10-C11-C12 175°; C10-C11-C12-C13 -172° | 0.020 |
| 3 | C1-N2-C3-C4 -163°; C1-N2-C9-C10 -116°; N2-C9-C10-C11 58°; C9-C10-C11-C12 80°; C10-C11-C12-C13 -180° | 0.053 |
| 4 | C1-N2-C3-C4 -171°; C1-N2-C9-C10 75°; N2-C9-C10-C11 62°; C9-C10-C11-C12 -173°; C10-C11-C12-C13 77° | 0.070 |
| 5 | C1-N2-C3-C4 -171°; C1-N2-C9-C10 -107°; N2-C9-C10-C11 54°; C9-C10-C11-C12 65°; C10-C11-C12-C13 65° | 0.093 |